Bond dissociation enthalpy by substituent (calculated, isolated molecules, 298.15 K, from a machine-learned potential, ±0.02 eV)

| substituent | molecule | product | bond dissociation enthalpy (eV) |
| --- | --- | --- | --- |
| formyl | NC(=O)N1CCC(C=O)C1 | NC(=O)N1CC[C](C=O)C1 + [H] | 3.841 |
| dimethylamino | CN(C)C1CCN(C(N)=O)C1 | CN(C)[C]1CCN(C(N)=O)C1 + [H] | 3.969 |
| mercapto | NC(=O)N1CCC(S)C1 | NC(=O)N1CC[C](S)C1 + [H] | 4.047 |
| acetamido | CC(=O)NC1CCN(C(N)=O)C1 | CC(=O)N[C]1CCN(C(N)=O)C1 + [H] | 4.096 |
| nitro | NC(=O)N1CCC([N+](=O)[O-])C1 | NC(=O)N1CC[C]([N+](=O)[O-])C1 + [H] | 4.130 |
| cyclopropyl | NC(=O)N1CCC(C2CC2)C1 | NC(=O)N1CC[C](C2CC2)C1 + [H] | 4.152 |
| tert-butyl | CC(C)(C)C1CCN(C(N)=O)C1 | CC(C)(C)[C]1CCN(C(N)=O)C1 + [H] | 4.180 |
| ethyl | CCC1CCN(C(N)=O)C1 | CC[C]1CCN(C(N)=O)C1 + [H] | 4.216 |
| aminomethyl | NCC1CCN(C(N)=O)C1 | NC[C]1CCN(C(N)=O)C1 + [H] | 4.217 |
| isopropyl | CC(C)C1CCN(C(N)=O)C1 | CC(C)[C]1CCN(C(N)=O)C1 + [H] | 4.231 |
| hydroxymethyl | NC(=O)N1CCC(CO)C1 | NC(=O)N1CC[C](CO)C1 + [H] | 4.240 |
| H | NC(=O)N1CCCC1 | NC(=O)N1C[CH]CC1 + [H] | 4.285 |

| substituent | molecule | product | bond dissociation enthalpy (eV) |
| --- | --- | --- | --- |
| acetamido | CC(=O)NC1CNCCO1 | CC(=O)NC1CN[CH]CO1 + [H] | 4.016 |
| carbamoyl | NC(=O)C1CNCCO1 | NC(=O)C1CN[CH]CO1 + [H] | 4.023 |
| tert-butyl | CC(C)(C)C1CNCCO1 | CC(C)(C)C1CN[CH]CO1 + [H] | 4.026 |
| phenyl | c1ccc(C2CNCCO2)cc1 | [CH]1COC(c2ccccc2)CN1 + [H] | 4.029 |
| dimethylamino | CN(C)C1CNCCO1 | CN(C)C1CN[CH]CO1 + [H] | 4.029 |
| cyclopropyl | C1COC(C2CC2)CN1 | [CH]1COC(C2CC2)CN1 + [H] | 4.029 |
| vinyl | C=CC1CNCCO1 | C=CC1CN[CH]CO1 + [H] | 4.031 |
| fluoro | FC1CNCCO1 | FC1CN[CH]CO1 + [H] | 4.035 |
| cyano | N#CC1CNCCO1 | N#CC1CN[CH]CO1 + [H] | 4.072 |
| bromo | BrC1CNCCO1 | BrC1CN[CH]CO1 + [H] | 4.098 |
| methoxy | COC1CNCCO1 | COC1CN[CH]CO1 + [H] | 4.114 |
| nitro | O=[N+]([O-])C1CNCCO1 | O=[N+]([O-])C1CN[CH]CO1 + [H] | 4.134 |

| substituent | molecule | product | bond dissociation enthalpy (eV) |
| --- | --- | --- | --- |
| formyl | O=CC(O)(O)CCC(=O)O | O=C[C](O)O + [CH2]CC(=O)O | 3.084 |
| 4-nitrophenyl | O=C(O)CCC(O)(O)c1ccc([N+](=O)[O-])cc1 | [CH2]CC(=O)O + O=[N+]([O-])c1ccc([C](O)O)cc1 | 3.393 |
| 4-pyridyl | O=C(O)CCC(O)(O)c1ccncc1 | [CH2]CC(=O)O + O[C](O)c1ccncc1 | 3.470 |
| ethyl | CCC(O)(O)CCC(=O)O | CC[C](O)O + [CH2]CC(=O)O | 3.933 |
| cyclobutyl | O=C(O)CCC(O)(O)C1CCC1 | [CH2]CC(=O)O + O[C](O)C1CCC1 | 3.936 |
| H | O=C(O)CCC(O)O | [CH2]CC(=O)O + O[CH]O | 4.021 |